Conformers (calculated, isolated molecules, atoms numbered as in the SMILES, hydrogens last, ±0.4 kJ/mol)

C#Cc1cnnn1C(=O)NC(C)(C)CCCCc1ccccc1:

conformer: shape | relative energy (kJ/mol)
1: N6-N7-C8-O9 -175°; N7-C8-N10-C11 -169°; C8-N10-C11-C12 -41°; N10-C11-C14-C15 -56°; C11-C14-C15-C16 175°; hydrogen bond N10-H···N6 2.10 Å | 0.0
2: N6-N7-C8-O9 -179°; N7-C8-N10-C11 -179°; C8-N10-C11-C12 178°; N10-C11-C14-C15 55°; C11-C14-C15-C16 -178° | 0.4
3: N6-N7-C8-O9 179°; N7-C8-N10-C11 179°; C8-N10-C11-C12 -178°; N10-C11-C14-C15 177°; C11-C14-C15-C16 174° | 4.4
4: N6-N7-C8-O9 178°; N7-C8-N10-C11 179°; C8-N10-C11-C12 -58°; N10-C11-C14-C15 75°; C11-C14-C15-C16 -64° | 7.3
5: N6-N7-C8-O9 -178°; N7-C8-N10-C11 -179°; C8-N10-C11-C12 -61°; N10-C11-C14-C15 180°; C11-C14-C15-C16 177° | 7.5

C#Cc1cnnnc1S(=O)(=O)c1nc(O)oc1Cl:

1: N7-C8-S9-O10 -129°; C8-S9-C12-N13 -74°; N13-C14-O15-H21 1° | 0.0
2: N7-C8-S9-O10 99°; C8-S9-C12-N13 -75°; N13-C14-O15-H21 179° | 10.2
3: N7-C8-S9-O10 8°; C8-S9-C12-N13 125°; N13-C14-O15-H21 3° | 15.0